Computed conformers (gas phase, atoms numbered as in the SMILES, hydrogens last, machine-learned potential, ±0.1 kcal/mol):

**O=CCC[N+](=O)[O-]**

conformer: shape | relative energy (kcal/mol)
1: O1-C2-C3-C4 9°; C2-C3-C4-N5 68°; C3-C4-N5-O6 -167° | 0.00
2: O1-C2-C3-C4 1°; C2-C3-C4-N5 180°; C3-C4-N5-O6 -89° | 0.55
3: O1-C2-C3-C4 -156°; C2-C3-C4-N5 68°; C3-C4-N5-O6 -31° | 2.07
4: O1-C2-C3-C4 121°; C2-C3-C4-N5 168°; C3-C4-N5-O6 -55° | 2.83
5: O1-C2-C3-C4 -100°; C2-C3-C4-N5 -68°; C3-C4-N5-O6 -97° | 3.08

**O=C[C@H](Br)CCO**

1: O1-C2-C3-Br4 125°; C2-C3-C5-C6 -175°; C3-C5-C6-O7 58°; C5-C6-O7-H14 -176° | 0.00
2: O1-C2-C3-Br4 117°; C2-C3-C5-C6 -83°; C3-C5-C6-O7 49°; C5-C6-O7-H14 48°; hydrogen bond O7-H···O1 2.23 Å | 0.44
3: O1-C2-C3-Br4 117°; C2-C3-C5-C6 -70°; C3-C5-C6-O7 -57°; C5-C6-O7-H14 179° | 0.46
4: O1-C2-C3-Br4 128°; C2-C3-C5-C6 -171°; C3-C5-C6-O7 58°; C5-C6-O7-H14 73° | 0.65
5: O1-C2-C3-Br4 -124°; C2-C3-C5-C6 -179°; C3-C5-C6-O7 59°; C5-C6-O7-H14 -172° | 0.91

**CSC(=O)CCC(=O)CO**

1: C1-S2-C3-O4 0°; S2-C3-C5-C6 -180°; C3-C5-C6-C7 65°; C5-C6-C7-O8 35°; C6-C7-C9-O10 -174°; hydrogen bond O10-H···O8 2.04 Å | 0.00
2: C1-S2-C3-O4 3°; S2-C3-C5-C6 -146°; C3-C5-C6-C7 -171°; C5-C6-C7-O8 7°; C6-C7-C9-O10 -178°; hydrogen bond O10-H···O8 2.03 Å | 1.31
3: C1-S2-C3-O4 2°; S2-C3-C5-C6 -171°; C3-C5-C6-C7 -66°; C5-C6-C7-O8 -53°; C6-C7-C9-O10 -26°; hydrogen bond O10-H···O4 2.05 Å | 1.33
4: C1-S2-C3-O4 0°; S2-C3-C5-C6 180°; C3-C5-C6-C7 -179°; C5-C6-C7-O8 0°; C6-C7-C9-O10 -179°; hydrogen bond O10-H···O8 2.02 Å | 1.38

**Cc1ccnc(C(=O)Nc2ccccc2N)c1**

1: N5-C6-C7-O8 177°; C6-C7-N9-C10 175°; C7-N9-C10-C11 -135°; C14-C15-N16-H28 139°; hydrogen bond N9-H···N5 2.12 Å; hydrogen bond N16-H···O8 1.90 Å | 0.00
2: N5-C6-C7-O8 176°; C6-C7-N9-C10 175°; C7-N9-C10-C11 -135°; C14-C15-N16-H28 140°; hydrogen bond N9-H···N5 2.11 Å; hydrogen bond N16-H···O8 1.90 Å | 0.02
3: N5-C6-C7-O8 -179°; C6-C7-N9-C10 177°; C7-N9-C10-C11 -18°; C14-C15-N16-H28 9°; hydrogen bond N9-H···N5 2.12 Å | 1.26
4: N5-C6-C7-O8 179°; C6-C7-N9-C10 -177°; C7-N9-C10-C11 19°; C14-C15-N16-H28 -135°; hydrogen bond N9-H···N5 2.12 Å | 1.29
5: N5-C6-C7-O8 -179°; C6-C7-N9-C10 179°; C7-N9-C10-C11 -33°; C14-C15-N16-H28 -166°; hydrogen bond N9-H···N5 2.10 Å | 3.71

**OB(O)/C(=N/[C@H]1CC[C@H]2CCCC[C@H]21)c1cnnc2ocnc12**

1: H24-O1-B2-O3 0°; O1-B2-O3-H25 179°; O1-B2-C4-N5 -177°; C4-N5-C6-C7 175°; B2-C4-C15-C16 -56°; C8 on C9 axial; C6 on C14 equatorial; hydrogen bond O3-H···N5 2.19 Å | 0.00
2: H24-O1-B2-O3 180°; O1-B2-O3-H25 179°; O1-B2-C4-N5 1°; C4-N5-C6-C7 123°; B2-C4-C15-C16 -59°; C8 on C9 axial; C6 on C14 equatorial; hydrogen bond O1-H···N5 2.19 Å | 1.72
3: H24-O1-B2-O3 -180°; O1-B2-O3-H25 -179°; O1-B2-C4-N5 -1°; C4-N5-C6-C7 127°; B2-C4-C15-C16 64°; hydrogen bond O1-H···N5 2.21 Å | 5.49
4: H24-O1-B2-O3 173°; O1-B2-O3-H25 -167°; O1-B2-C4-N5 28°; C4-N5-C6-C7 178°; B2-C4-C15-C16 126°; hydrogen bond O3-H···N22 2.01 Å | 6.10
5: H24-O1-B2-O3 1°; O1-B2-O3-H25 0°; O1-B2-C4-N5 -178°; C4-N5-C6-C7 112°; B2-C4-C15-C16 -104°; C8 on C9 axial; C6 on C14 equatorial | 7.94